Computed bond dissociation enthalpies (isolated molecules, 298.15 K, some bonds left out, ±0.02 eV):

**N#Cc1c[nH]c(O)n1**

| bond | radicals formed | bond dissociation enthalpy (eV) |
| --- | --- | --- |
| C-C | [C]#N + Oc1n[c]c[nH]1 | 6.026 |
| C-H | N#Cc1[c][nH]c(O)n1 + [H] | 5.296 |
| C-O | N#Cc1c[nH][c]n1 + [OH] | 5.227 |
| N-H | N#CC1=C[N]C(O)=N1 + [H] | 3.904 |
| O-H | N#Cc1c[nH]c([O])n1 + [H] | 3.575 |

**CC(C)C=CCC1CC1**

| bond | radicals formed | bond dissociation enthalpy (eV) |
| --- | --- | --- |
| C-H | CC(C)C=CCC1[CH]C1 + [H] | 4.718 |
| C-H | CC(C)[C]=CCC1CC1 + [H] | 4.708 |
| C-H | CC(C)C=[C]CC1CC1 + [H] | 4.695 |
| C-H | CC(C)C=CC[C]1CC1 + [H] | 4.620 |
| C-H | [CH2]C(C)C=CCC1CC1 + [H] | 4.421 |
| C-C | C[CH]C + [CH]=CCC1CC1 | 4.306 |
| C-C | [CH]=CC(C)C + [CH2]C1CC1 | 4.248 |
| C-C | [CH2]C=CC(C)C + [CH]1CC1 | 3.642 |
| C-H | CC(C)C=C[CH]C1CC1 + [H] | 3.634 |
| C-H | C[C](C)C=CCC1CC1 + [H] | 3.608 |
| C-C | [CH3] + C[CH]C=CCC1CC1 | 3.229 |

**CC#CCC=[N+]=[N-]**

| bond | radicals formed | bond dissociation enthalpy (eV) |
| --- | --- | --- |
| C-C | [CH3] + [C]#CCC=[N+]=[N-] | 5.441 |
| C-C | [C]#CC + [CH2]C=[N+]=[N-] | 4.536 |
| C-H | CC#CC[C]=[N+]=[N-] + [H] | 4.134 |
| C-H | [CH2]C#CCC=[N+]=[N-] + [H] | 3.959 |
| C-H | CC#C[CH]C=[N+]=[N-] + [H] | 3.202 |
| C-C | [CH2]C#CC + [CH]=[N+]=[N-] | 3.174 |

**CCC1(C#N)CCNC1**

| bond | radicals formed | bond dissociation enthalpy (eV) |
| --- | --- | --- |
| C-C | CC[C]1CCNC1 + [C]#N | 5.110 |
| C-H | [CH2]CC1(C#N)CCNC1 + [H] | 4.402 |
| C-H | C[CH]C1(C#N)CCNC1 + [H] | 4.323 |
| C-H | CCC1(C#N)[CH]CNC1 + [H] | 4.271 |
| N-H | CCC1(C#N)CC[N]C1 + [H] | 3.998 |
| C-C | [CH3] + [CH2]C1(C#N)CCNC1 | 3.954 |
| C-H | CCC1(C#N)C[CH]NC1 + [H] | 3.952 |
| C-C | [CH2]C + N#C[C]1CCNC1 | 3.423 |

**NCC1C=CC(C(F)F)C=C1**

| bond | radicals formed | bond dissociation enthalpy (eV) |
| --- | --- | --- |
| C-F | NCC1C=CC([CH]F)C=C1 + [F] | 5.283 |
| C-H | NCC1C=[C]C(C(F)F)C=C1 + [H] | 4.795 |
| C-H | NCC1[C]=CC(C(F)F)C=C1 + [H] | 4.766 |
| C-H | NCC1C=CC([C](F)F)C=C1 + [H] | 4.419 |
| N-H | [NH]CC1C=CC(C(F)F)C=C1 + [H] | 4.356 |
| C-H | N[CH]C1C=CC(C(F)F)C=C1 + [H] | 4.025 |
| C-N | [NH2] + [CH2]C1C=CC(C(F)F)C=C1 | 3.795 |
| C-H | NCC1C=C[C](C(F)F)C=C1 + [H] | 3.330 |
| C-H | NC[C]1C=CC(C(F)F)C=C1 + [H] | 3.305 |
| C-C | NCC1C=C[CH]C=C1 + F[CH]F | 3.076 |
| C-C | [CH2]N + FC(F)C1C=C[CH]C=C1 | 2.565 |

**NC(=O)C1NC(=O)NC1=O**

| bond | radicals formed | bond dissociation enthalpy (eV) |
| --- | --- | --- |
| N-H | NC(=O)C1NC(=O)[N]C1=O + [H] | 5.256 |
| N-H | [NH]C(=O)C1NC(=O)NC1=O + [H] | 5.053 |
| N-H | NC(=O)C1[N]C(=O)NC1=O + [H] | 4.859 |
| C-N | [NH2] + O=[C]C1NC(=O)NC1=O | 4.578 |
| C-H | NC(=O)[C]1NC(=O)NC1=O + [H] | 3.397 |
| C-C | N[C]=O + O=C1[CH]NC(=O)N1 | 3.237 |

**CC(=O)OC1CCC([SiH3])C1=O**

| bond | radicals formed | bond dissociation enthalpy (eV) |
| --- | --- | --- |
| C-H | [CH2]C(=O)OC1CCC([SiH3])C1=O + [H] | 4.278 |
| C-H | CC(=O)OC1[CH]CC([SiH3])C1=O + [H] | 4.269 |
| C-O | C[C]=O + [O]C1CCC([SiH3])C1=O | 4.213 |
| C-H | CC(=O)OC1C[CH]C([SiH3])C1=O + [H] | 4.200 |
| C-C | [CH3] + O=[C]OC1CCC([SiH3])C1=O | 4.168 |
| Si-H | CC(=O)OC1CCC([SiH2])C1=O + [H] | 4.009 |
| C-H | CC(=O)OC1CC[C]([SiH3])C1=O + [H] | 3.933 |
| C-H | CC(=O)O[C]1CCC([SiH3])C1=O + [H] | 3.931 |
| C-O | CC([O])=O + O=C1[CH]CCC1[SiH3] | 3.469 |
| C-Si | CC(=O)OC1CC[CH]C1=O + [SiH3] | 3.399 |

**COCC(C)(C)SC**

| bond | radicals formed | bond dissociation enthalpy (eV) |
| --- | --- | --- |
| C-H | [CH2]C(C)(COC)SC + [H] | 4.411 |
| C-H | [CH2]OCC(C)(C)SC + [H] | 4.174 |
| C-H | CO[CH]C(C)(C)SC + [H] | 4.067 |
| C-H | [CH2]SC(C)(C)COC + [H] | 4.050 |
| C-O | C[O] + [CH2]C(C)(C)SC | 3.677 |
| C-O | [CH3] + CSC(C)(C)C[O] | 3.597 |
| C-C | COC[C](C)SC + [CH3] | 3.580 |
| C-C | [CH2]OC + CS[C](C)C | 3.451 |
| C-S | COCC(C)(C)[S] + [CH3] | 3.176 |
| C-S | COC[C](C)C + C[S] | 3.098 |